Reaction energies, computed (isolated molecules, 298.15 K, machine-learned potential, ±2 kJ/mol)

reaction,reaction enthalpy (kJ/mol),ΔG (kJ/mol)
N#CCN=CCBr + Cl = N#CCN=CCCl + Br,11,11
N#CCN=CCBr + [H][H] = N#CCNCCBr,-100,-62
N#CCN=CCC(N)=O + O = NC(=O)CC=NCC(N)=O,-94,-45
N#CCN=CCC(N)=O + O = N + N#CCN=CCC(=O)O,8,7
N#CCN=CCCO = C=CC=NCC#N + O,34,-14
N#CCN=CCCO + C = CC=NCC#N + CCO,18,7
NC(=O)CC=NCCO + C = CCN=CCC(N)=O + CO,27,17
NC(=O)CC=NCCO = C=CN=CCC(N)=O + O,27,-21